Bond dissociation enthalpy by substituent, calculated (isolated molecules, 298.15 K, ±2 kJ/mol)

| substituent | molecule | product | bond dissociation enthalpy (kJ/mol) |
| --- | --- | --- | --- |
| dihydroxyboryl | COCc1cccc(CB(O)O)c1 | COCc1[c]c(CB(O)O)ccc1 + [H] | 470 |
| carboxymethyl | COCc1cccc(CCC(=O)O)c1 | COCc1[c]c(CCC(=O)O)ccc1 + [H] | 471 |
| H | COCc1cccc(C)c1 | COCc1[c]c(C)ccc1 + [H] | 471 |
| hydroxymethyl | COCc1cccc(CCO)c1 | COCc1[c]c(CCO)ccc1 + [H] | 471 |
| cyclopropyl | COCc1cccc(CC2CC2)c1 | COCc1[c]c(CC2CC2)ccc1 + [H] | 471 |
| trimethylsilyl | COCc1cccc(C[Si](C)(C)C)c1 | COCc1[c]c(C[Si](C)(C)C)ccc1 + [H] | 472 |
| acetyl | COCc1cccc(CC(C)=O)c1 | COCc1[c]c(CC(C)=O)ccc1 + [H] | 472 |
| chloro | COCc1cccc(CCl)c1 | COCc1[c]c(CCl)ccc1 + [H] | 474 |